## Vibrations, calculated (gas phase, harmonic)

### Br[C@@H]1C[C@@H](Sc2ncc(CNC3CCCCCC3)cn2)CCN1, C17H27BrN4S

Frequencies (harmonic, cm-1): 8, 18, 24, 31, 48, 56, 71, 90, 114, 130, 150, 176, 209, 233, 248, 252, 262, 293, 302, 315, 330, 348, 357, 388, 405, 415, 425, 454, 468, 475, 479, 513, 530, 536, 588, 646, 654, 666, 721, 747, 783, 794, 812, 813, 835, 844, 861, 871, 876, 901, 926, 933, 935, 950, 970, 992, 1002, 1010, 1035, 1040, 1044, 1047, 1065, 1074, 1098, 1099, 1124, 1129, 1141, 1150, 1172, 1183, 1198, 1198, 1227, 1227, 1232, 1234, 1254, 1256, 1259, 1273, 1276, 1279, 1303, 1306, 1317, 1332, 1334, 1357, 1362, 1371, 1383, 1383, 1385, 1390, 1395, 1399, 1402, 1404, 1424, 1434, 1441, 1474, 1485, 1487, 1488, 1491, 1493, 1503, 1505, 1508, 1512, 1514, 1516, 1585, 1638, 2977, 2999, 3003, 3013, 3014, 3018, 3022, 3025, 3028, 3042, 3047, 3056, 3060, 3062, 3068, 3073, 3073, 3088, 3094, 3101, 3112, 3122, 3153, 3156, 3179, 3510, 3572
Zero-point energy: 1140 kJ/mol
Entropy at 298.15 K (vibrations below 60 cm^-1 counted as 60): 661.5 J/(mol K)
Rotational constants (GHz): 0.346, 0.069, 0.061

### Br[C@@H]1C[C@H](Sc2ncc(CNC3CCCCCC3)cn2)CCN1, C17H27BrN4S

Frequencies (harmonic, cm-1): 9, 12, 20, 34, 53, 57, 75, 114, 122, 132, 145, 152, 178, 214, 242, 251, 269, 280, 291, 296, 319, 349, 361, 369, 405, 412, 423, 442, 464, 473, 478, 502, 535, 537, 574, 654, 682, 723, 737, 759, 776, 794, 798, 835, 847, 849, 859, 868, 890, 899, 913, 938, 959, 971, 976, 977, 998, 1023, 1026, 1042, 1047, 1054, 1058, 1080, 1099, 1123, 1133, 1148, 1151, 1154, 1164, 1183, 1186, 1205, 1207, 1216, 1225, 1237, 1261, 1262, 1269, 1275, 1280, 1291, 1298, 1304, 1319, 1322, 1345, 1350, 1355, 1367, 1369, 1372, 1382, 1391, 1396, 1402, 1406, 1415, 1416, 1421, 1436, 1472, 1485, 1485, 1490, 1491, 1491, 1494, 1498, 1510, 1510, 1513, 1515, 1582, 1633, 2932, 2950, 3004, 3009, 3021, 3025, 3028, 3033, 3035, 3044, 3054, 3055, 3061, 3061, 3070, 3071, 3076, 3079, 3083, 3097, 3101, 3102, 3130, 3147, 3150, 3510, 3532
Zero-point energy: 1139 kJ/mol
Entropy at 298.15 K (vibrations below 60 cm^-1 counted as 60): 662.3 J/(mol K)
Rotational constants (GHz): 0.227, 0.101, 0.075

### Br[C@@H]1C[C@@H]2CCC[C@@H]2[C@H]1OCc1ccc2ccccc2c1, C19H21BrO

Frequencies (harmonic, cm-1): 14, 26, 30, 67, 80, 94, 108, 172, 181, 190, 230, 245, 274, 295, 351, 380, 396, 400, 406, 444, 480, 492, 502, 522, 555, 572, 595, 626, 631, 664, 734, 748, 765, 782, 785, 816, 835, 869, 873, 882, 891, 909, 928, 934, 940, 968, 971, 979, 987, 998, 1007, 1026, 1038, 1040, 1050, 1073, 1098, 1111, 1133, 1144, 1146, 1156, 1160, 1173, 1195, 1197, 1207, 1224, 1232, 1240, 1265, 1275, 1287, 1290, 1298, 1309, 1316, 1322, 1330, 1348, 1350, 1353, 1371, 1381, 1395, 1396, 1417, 1428, 1475, 1491, 1494, 1500, 1502, 1507, 1512, 1550, 1623, 1648, 1682, 3009, 3017, 3022, 3033, 3038, 3043, 3053, 3070, 3094, 3097, 3100, 3103, 3112, 3120, 3159, 3172, 3173, 3177, 3190, 3193, 3206
Zero-point energy: 936 kJ/mol
Entropy at 298.15 K (vibrations below 60 cm^-1 counted as 60): 571.3 J/(mol K)
Rotational constants (GHz): 0.459, 0.135, 0.120

### Br[C@@H]1C[C@@H]2CCC[C@H]2[C@H]1OCc1ccc2ccccc2c1, C19H21BrO

Frequencies (harmonic, cm-1): 12, 17, 31, 32, 76, 107, 111, 118, 174, 182, 222, 243, 271, 274, 341, 374, 386, 400, 404, 435, 478, 492, 522, 532, 559, 578, 620, 627, 660, 703, 738, 764, 768, 782, 783, 795, 833, 836, 871, 884, 893, 904, 909, 928, 939, 968, 970, 971, 985, 993, 997, 1002, 1024, 1039, 1051, 1076, 1100, 1107, 1130, 1144, 1152, 1154, 1160, 1173, 1191, 1196, 1212, 1231, 1236, 1262, 1265, 1277, 1285, 1291, 1294, 1302, 1310, 1321, 1326, 1330, 1369, 1378, 1395, 1396, 1403, 1408, 1416, 1427, 1476, 1493, 1499, 1500, 1505, 1507, 1521, 1550, 1623, 1647, 1683, 2993, 3011, 3018, 3042, 3055, 3061, 3066, 3070, 3092, 3094, 3108, 3109, 3123, 3126, 3161, 3172, 3174, 3178, 3190, 3193, 3206
Zero-point energy: 937 kJ/mol
Entropy at 298.15 K (vibrations below 60 cm^-1 counted as 60): 576.0 J/(mol K)
Rotational constants (GHz): 0.387, 0.147, 0.119

### Br[C@@H]1C[C@H]2CCC[C@@H]2[C@@H]1OCc1ccc2ccccc2c1, C19H21BrO

Frequencies (harmonic, cm-1): 13, 27, 38, 41, 84, 91, 109, 126, 171, 184, 224, 239, 264, 272, 318, 354, 388, 400, 405, 423, 479, 491, 522, 549, 573, 613, 626, 641, 666, 673, 735, 761, 767, 779, 782, 789, 834, 837, 869, 874, 892, 899, 910, 914, 942, 969, 970, 972, 975, 986, 997, 1000, 1022, 1038, 1046, 1076, 1093, 1124, 1139, 1144, 1151, 1158, 1160, 1172, 1189, 1196, 1225, 1231, 1248, 1250, 1265, 1275, 1280, 1290, 1291, 1299, 1306, 1318, 1322, 1328, 1369, 1377, 1394, 1395, 1403, 1413, 1416, 1428, 1475, 1491, 1496, 1502, 1505, 1508, 1520, 1550, 1623, 1647, 1682, 2984, 3029, 3040, 3042, 3051, 3059, 3060, 3070, 3094, 3101, 3107, 3108, 3123, 3126, 3159, 3172, 3174, 3177, 3190, 3193, 3206
Zero-point energy: 936 kJ/mol
Entropy at 298.15 K (vibrations below 60 cm^-1 counted as 60): 577.6 J/(mol K)
Rotational constants (GHz): 0.387, 0.140, 0.112

### Br[C@@H]1C[C@@H]2CCOC[C@H]2[C@H]1/C=N\[C@H]1CNCS1, C12H19BrN2OS

Frequencies (harmonic, cm-1): 10, 16, 35, 54, 82, 95, 118, 186, 198, 210, 263, 283, 308, 337, 350, 356, 412, 452, 470, 493, 500, 542, 564, 580, 609, 682, 691, 735, 777, 815, 845, 868, 904, 926, 935, 946, 961, 971, 984, 985, 997, 1020, 1038, 1049, 1078, 1087, 1099, 1132, 1138, 1148, 1152, 1162, 1178, 1191, 1210, 1233, 1240, 1258, 1272, 1278, 1304, 1307, 1310, 1323, 1327, 1332, 1334, 1351, 1353, 1373, 1388, 1396, 1413, 1423, 1424, 1483, 1485, 1495, 1499, 1502, 1507, 1509, 1697, 2980, 2985, 2989, 3022, 3028, 3034, 3057, 3064, 3078, 3081, 3086, 3095, 3102, 3112, 3114, 3120, 3126, 3152, 3513
Zero-point energy: 806 kJ/mol
Entropy at 298.15 K (vibrations below 60 cm^-1 counted as 60): 545.2 J/(mol K)
Rotational constants (GHz): 0.386, 0.233, 0.156